Effects of one substituent (computed, isolated molecules, 298.15 K, machine-learned potential, ±0.5 kcal/mol)

**Bond dissociation enthalpy**

substituent	molecule	product	bond dissociation enthalpy (kcal/mol)
isopropyl	CC(=O)Oc1ccc(C(C)C)o1	CC(=O)Oc1c[c]c(C(C)C)o1 + [H]	119.6
ethyl	CCc1ccc(OC(C)=O)o1	CCc1[c]cc(OC(C)=O)o1 + [H]	119.6
benzyl	CC(=O)Oc1ccc(Cc2ccccc2)o1	CC(=O)Oc1c[c]c(Cc2ccccc2)o1 + [H]	120.1
mercapto	CC(=O)Oc1ccc(S)o1	CC(=O)Oc1c[c]c(S)o1 + [H]	120.1
ethynyl	C#Cc1ccc(OC(C)=O)o1	C#Cc1[c]cc(OC(C)=O)o1 + [H]	120.3
methoxy	COc1ccc(OC(C)=O)o1	COc1[c]cc(OC(C)=O)o1 + [H]	120.8
bromo	CC(=O)Oc1ccc(Br)o1	CC(=O)Oc1c[c]c(Br)o1 + [H]	121.0
trifluoromethyl	CC(=O)Oc1ccc(C(F)(F)F)o1	CC(=O)Oc1c[c]c(C(F)(F)F)o1 + [H]	121.0
chloro	CC(=O)Oc1ccc(Cl)o1	CC(=O)Oc1c[c]c(Cl)o1 + [H]	121.1
carbamoyl	CC(=O)Oc1ccc(C(N)=O)o1	CC(=O)Oc1c[c]c(C(N)=O)o1 + [H]	121.2
methylsulfonyl	CC(=O)Oc1ccc(S(C)(=O)=O)o1	CC(=O)Oc1c[c]c(S(C)(=O)=O)o1 + [H]	121.5
nitro	CC(=O)Oc1ccc([N+](=O)[O-])o1	CC(=O)Oc1c[c]c([N+](=O)[O-])o1 + [H]	122.0

substituent	molecule	product	bond dissociation enthalpy (kcal/mol)
vinyl	C=Cc1cccnc1OO	C=Cc1[c]ccnc1OO + [H]	112.8
H	OOc1ccccn1 (2-hydroperoxypyridine)	OOc1c[c]ccn1 + [H]	112.8
acetamido	CC(=O)Nc1cccnc1OO	CC(=O)Nc1[c]ccnc1OO + [H]	113.7
cyano	N#Cc1cccnc1OO	N#Cc1[c]ccnc1OO + [H]	114.8
acetoxy	CC(=O)Oc1cccnc1OO	CC(=O)Oc1[c]ccnc1OO + [H]	115.0
carboxy	O=C(O)c1cccnc1OO	O=C(O)c1[c]ccnc1OO + [H]	115.2
methylsulfonyl	CS(=O)(=O)c1cccnc1OO	CS(=O)(=O)c1[c]ccnc1OO + [H]	115.5
carbamoyl	NC(=O)c1cccnc1OO	NC(=O)c1[c]ccnc1OO + [H]	115.6

**Loss of hydrogen from the alcohol**

substituent	molecule	product	reaction enthalpy (kcal/mol)
acetamido	CC(=O)NC(O)C(=O)CP(C)C	CC(=O)NC(=O)C(=O)CP(C)C + [H][H]	11.6
isopropyl	CC(C)C(O)C(=O)CP(C)C	CC(C)C(=O)C(=O)CP(C)C + [H][H]	19.7
propargyl	C#CCC(O)C(=O)CP(C)C	C#CCC(=O)C(=O)CP(C)C + [H][H]	20.4
chloromethyl	CP(C)CC(=O)C(O)CCl	CP(C)CC(=O)C(=O)CCl + [H][H]	21.9
H	CP(C)CC(=O)CO	CP(C)CC(=O)C=O + [H][H]	23.4
silyl	CP(C)CC(=O)C(O)[SiH3]	CP(C)CC(=O)C(=O)[SiH3] + [H][H]	24.0
carboxy	CP(C)CC(=O)C(O)C(=O)O	CP(C)CC(=O)C(=O)C(=O)O + [H][H]	30.9